Enthalpies of isomers (computed, gas phase, 298.15 K):

**C7H16P2 (±0.4 kcal/mol)**

| isomer | ΔH relative to the lowest isomer listed (kcal/mol) |
| --- | --- |
| C/C(=C\P(C)C)P(C)C | 0.0 |
| CP(C)C[P@@H]C1CCC1 | 12.8 |
| CP(C)C[P@@](C)C1CC1 | 7.6 |

**C8H10F2OS (±0.5 kcal/mol)**

| isomer | ΔH relative to the lowest isomer listed (kcal/mol) |
| --- | --- |
| OC[C@@H](Cc1cccs1)C(F)F | 1.7 |
| C[S@@](=O)/C=C/C=C/C=C/C(F)F | 45.9 |
| OC[C@@H](CC(F)F)c1cccs1 | 0.0 |
| C#CC[C@@H](C)O[C@@]1(C(F)F)CS1 | 56.6 |

**C7H12 (±0.3 kcal/mol)**

| isomer | ΔH relative to the lowest isomer listed (kcal/mol) |
| --- | --- |
| CCC1=C[C@@H]1CC | 21.7 |
| CC(C)(C)C1C=C1 | 22.3 |
| CCC#CCCC | 2.5 |
| allylcyclobutane, C=CCC1CCC1 | 0.0 |

**C10H20N2O4S (±0.3 kcal/mol)**

| isomer | ΔH relative to the lowest isomer listed (kcal/mol) |
| --- | --- |
| C=C(C)[C@@]1(N(C)C)CC[C@](OC)(S(N)(=O)=O)O1 | 1.4 |
| C=C(C)[C@@]1(N(C)C)CC[C@@](OC)(S(N)(=O)=O)O1 | 0.0 |

**C14H20Si (±0.2 kcal/mol)**

| isomer | ΔH relative to the lowest isomer listed (kcal/mol) |
| --- | --- |
| C=C[C@@H]([SiH3])C[C@@H](C=C)c1ccc(C)cc1 | 0.7 |
| C=C[C@@H]([SiH3])C[C@H](C=C)c1ccc(C)cc1 | 0.0 |

**C15H15NOS (±0.3 kcal/mol)**

| isomer | ΔH relative to the lowest isomer listed (kcal/mol) |
| --- | --- |
| C[S@@](=O)c1cccc(/C=C/c2ccc(N)cc2)c1 | 0.0 |
| C[S@@](=O)c1cccc(/C=C\c2ccc(N)cc2)c1 | 1.8 |